# Geometry and vibrations (computed, gas phase, Å, at the energy minimum)

## Cc1cc(C(C)(C)C)nc(S[C@@H]2CCC[C@H]2C(C)C)n1, C17H28N2S

Vibrational wavenumbers, cm⁻¹: 17, 28, 38, 44, 52, 57, 79, 108, 150, 167, 168, 190, 203, 212, 229, 231, 238, 265, 278, 294, 304, 310, 321, 334, 351, 375, 384, 414, 440, 464, 528, 535, 554, 560, 563, 586, 628, 680, 737, 801, 802, 830, 867, 876, 895, 901, 913, 930, 933, 946, 951, 952, 958, 965, 974, 998, 1008, 1030, 1038, 1051, 1051, 1053, 1061, 1086, 1118, 1154, 1172, 1182, 1196, 1214, 1222, 1236, 1246, 1260, 1262, 1267, 1285, 1310, 1313, 1328, 1338, 1352, 1354, 1373, 1378, 1392, 1394, 1396, 1410, 1416, 1426, 1428, 1442, 1483, 1484, 1486, 1490, 1491, 1495, 1496, 1497, 1501, 1506, 1509, 1512, 1513, 1518, 1531, 1584, 1619, 3006, 3014, 3023, 3028, 3028, 3029, 3033, 3034, 3042, 3047, 3052, 3098, 3099, 3102, 3103, 3104, 3106, 3108, 3110, 3111, 3114, 3115, 3118, 3125, 3126, 3128, 3144, 3224
Zero-point energy: 11.526 eV
Entropy at 298.15 K (vibrations below 60 cm^-1 counted as 60): 647.1 J/(mol K)
Rotational constants (GHz): 0.452, 0.194, 0.168

48
Cc1cc(C(C)(C)C)nc(S[C@@H]2CCC[C@H]2C(C)C)n1
H 4.249 -1.675 -2.039
N -0.727 0.534 0.776
C 2.557 -0.815 -3.007
C 0.226 -2.267 -0.406
H -3.493 3.486 0.542
C -1.986 1.844 2.301
H -1.150 1.203 5.400
H -3.908 0.380 -1.483
H -2.459 -0.447 -0.882
C 0.091 0.283 1.791
H 0.431 -4.440 -0.656
H -4.480 2.667 -0.666
C 1.309 -1.198 -0.207
H -2.519 2.358 -2.154
H -3.861 -0.234 0.175
H 3.073 -3.995 -0.844
C 2.641 -1.856 -0.668
H 4.540 0.094 -0.321
H 2.201 -1.738 -3.462
C -1.065 1.515 3.298
H 1.689 -0.189 -2.791
C 2.266 -3.296 -1.058
H -1.060 1.545 -1.561
H 3.083 0.902 -0.889
H 1.221 -3.769 0.773
C -3.854 2.511 0.212
H -2.826 2.479 2.529
H -0.174 -2.173 -1.420
H 1.080 -0.287 -0.752
C -1.782 1.324 1.031
H -0.365 2.698 4.921
H 2.055 -3.357 -2.128
C 0.986 -3.583 -0.277
H 3.315 -1.913 0.193
C -3.267 0.231 -0.613
H 3.157 -0.291 -3.751
C 3.386 -1.065 -1.751
H -0.602 -2.155 0.291
H 4.490 0.790 -1.945
C -2.703 1.578 -0.149
C -1.883 2.201 -1.282
H -4.482 2.090 0.998
C 3.908 0.255 -1.194
H -1.469 3.164 -0.981
S 1.506 -0.722 1.530
N -0.020 0.729 3.048
C -1.197 2.032 4.696
H -2.130 2.573 4.835

## CC(C)c1c(CO)cccc1C(N)=O, C11H15NO2

Vibrational wavenumbers, cm⁻¹: 59, 76, 84, 107, 145, 152, 179, 219, 245, 259, 270, 274, 284, 294, 335, 357, 393, 452, 506, 534, 564, 581, 607, 634, 676, 774, 779, 792, 832, 902, 913, 940, 941, 981, 991, 995, 1047, 1084, 1100, 1121, 1146, 1160, 1180, 1194, 1219, 1251, 1275, 1309, 1355, 1363, 1379, 1400, 1417, 1423, 1426, 1482, 1492, 1499, 1506, 1518, 1528, 1531, 1620, 1632, 1636, 1755, 3032, 3032, 3040, 3094, 3101, 3107, 3110, 3138, 3143, 3169, 3184, 3205, 3597, 3738, 3834
Zero-point energy: 6.676 eV
Entropy at 298.15 K (vibrations below 60 cm^-1 counted as 60): 494.0 J/(mol K)
Rotational constants (GHz): 0.930, 0.611, 0.438

29
CC(C)c1c(CO)cccc1C(N)=O
H -2.910 -0.815 -1.518
H -0.534 -3.269 -2.559
H -2.113 2.915 0.408
O 1.403 2.951 0.464
H 1.728 -2.022 -0.658
H -0.768 -1.595 -2.934
H 2.054 -0.469 -1.447
O -0.497 -2.932 -0.099
C -0.703 -2.066 -0.928
H 1.842 0.644 0.774
C 0.341 2.425 1.257
C -2.665 1.114 -0.614
H 0.822 1.936 2.101
C -2.251 -0.161 -0.962
C 1.226 -1.074 1.879
H 1.018 3.291 -0.346
C -0.541 1.469 0.494
C 1.284 -0.270 0.578
C -0.994 -0.635 -0.576
H 3.123 -1.072 -0.183
H 0.729 -0.507 2.667
H 0.680 -2.003 1.729
C 2.082 -1.007 -0.499
H -3.644 1.470 -0.902
C -0.104 0.174 0.148
H -0.275 3.237 1.652
N -0.763 -2.338 -2.261
C -1.805 1.919 0.118
H 2.236 -1.309 2.216

## N[C@@H](F)N1C[C@@H]2CCCN[C@@H]2O1, C7H14FN3O

Vibrational wavenumbers, cm⁻¹: 37, 103, 126, 158, 212, 266, 312, 331, 352, 395, 417, 452, 491, 534, 612, 625, 673, 703, 719, 795, 802, 845, 884, 891, 901, 920, 974, 985, 1010, 1036, 1063, 1074, 1117, 1128, 1171, 1188, 1202, 1218, 1237, 1251, 1293, 1303, 1316, 1332, 1350, 1354, 1374, 1375, 1392, 1405, 1448, 1464, 1485, 1493, 1501, 1506, 1522, 1655, 3019, 3032, 3046, 3047, 3057, 3066, 3080, 3086, 3104, 3109, 3114, 3534, 3583, 3633
Zero-point energy: 6.155 eV
Entropy at 298.15 K (vibrations below 60 cm^-1 counted as 60): 421.5 J/(mol K)
Rotational constants (GHz): 2.039, 0.633, 0.575

26
N[C@@H](F)N1C[C@@H]2CCCN[C@@H]2O1
C -0.349 -0.837 0.094
H -0.089 -0.389 3.263
C -0.749 0.500 0.723
H 1.596 -2.071 2.517
N 0.400 -0.133 -3.599
H -1.906 1.334 -0.910
H -0.624 2.412 -0.314
H -0.332 -2.411 1.343
C 0.326 1.016 1.676
C 1.295 -1.257 1.859
H -1.699 0.395 1.249
C 0.759 -0.071 2.649
H -1.217 -1.322 -0.359
O 0.569 -0.427 -0.934
H 2.181 -0.944 1.304
N 0.070 0.805 -1.487
F -1.697 -0.297 -2.581
N 0.334 -1.796 0.902
C -0.893 1.375 -0.513
H -0.050 1.895 2.201
H -0.052 -0.439 -4.447
C -0.519 0.506 -2.750
H 1.529 0.305 3.325
H -0.888 1.435 -3.180
H 0.812 -0.922 -3.122
H 1.192 1.336 1.091

## O=C(O)[C@@H](NOc1ccccc1)B(O)O, C8H10BNO5

Vibrational wavenumbers, cm⁻¹: 28, 30, 42, 68, 94, 148, 164, 199, 220, 301, 347, 367, 417, 428, 505, 517, 553, 558, 575, 603, 622, 653, 661, 702, 711, 727, 763, 803, 835, 851, 901, 905, 956, 980, 998, 1015, 1041, 1051, 1058, 1086, 1099, 1149, 1170, 1182, 1185, 1216, 1243, 1318, 1342, 1346, 1351, 1399, 1487, 1497, 1504, 1528, 1643, 1648, 1789, 3052, 3186, 3193, 3205, 3213, 3237, 3510, 3767, 3785, 3814
Zero-point energy: 5.179 eV
Entropy at 298.15 K (vibrations below 60 cm^-1 counted as 60): 493.0 J/(mol K)
Rotational constants (GHz): 1.058, 0.343, 0.291

25
O=C(O)[C@@H](NOc1ccccc1)B(O)O
H -2.115 -2.212 1.108
H 1.911 -2.866 -1.672
O -1.824 2.555 1.255
C -0.663 -3.633 0.383
C 0.473 -3.821 -0.402
H 0.810 1.797 -2.151
H 0.826 0.944 0.758
C -0.499 2.425 1.413
H 1.672 3.641 1.102
H -1.481 1.576 -0.874
C 0.175 1.689 0.291
N -0.682 0.991 -0.655
O 0.106 2.921 2.334
C -0.672 -1.298 -0.176
H 0.897 -0.628 -1.481
O -1.320 -0.101 0.020
H -1.105 -4.468 0.907
C 0.463 -1.464 -0.958
B 1.194 2.666 -0.490
H -2.142 3.081 2.000
O 1.374 2.503 -1.820
C -1.236 -2.377 0.501
H 0.919 -4.800 -0.492
C 1.028 -2.735 -1.063
O 1.893 3.614 0.164